# Geometry and vibrations, calculated (isolated molecules, Å, at the energy minimum)

## CS(=O)(=O)[C@]12CCCC[C@H]1C[C@H](O)NC2, C10H19NO3S

34
CS(=O)(=O)[C@]12CCCC[C@H]1C[C@H](O)NC2 C10H19NO3S
C -0.1238 0.3919 0.2331
H 1.1991 -2.7005 -0.7515
H 0.8267 1.2623 -1.4623
C 2.2635 -0.8484 -0.9483
H 1.9586 -0.6811 -1.9898
O -1.1751 -0.1581 2.5906
H -0.8866 2.6271 2.2759
C 1.0728 1.1347 -0.4050
H -2.7699 -0.5547 -2.3143
O 1.2968 -0.1155 2.4105
H 0.1457 2.0702 3.6125
H -0.7328 -2.2236 -1.9269
H 4.1607 -0.8417 -1.2041
H -0.7208 -1.6606 0.5519
C 1.2627 -1.7379 -0.2419
H -1.6781 1.9046 0.5034
H -3.5366 0.6651 -0.4509
C -1.4446 1.0850 -0.1753
H -0.4298 -0.5359 -2.2501
O 3.5145 -1.4821 -0.8944
H 2.6063 0.3252 0.6435
H 1.1591 2.1406 0.0074
C -2.3716 -0.9184 -1.3660
C -2.6154 0.1148 -0.2603
H -1.2852 1.5440 -1.1552
C -0.1358 -1.1088 -0.1887
C -0.8765 -1.2205 -1.5248
S 0.0155 0.4241 2.0366
C 0.0415 2.1279 2.5310
H -2.9106 -1.8364 -1.1302
H 1.6410 -1.9158 0.7639
H -2.7322 -0.3752 0.7050
N 2.3571 0.4658 -0.3314
H 0.9038 2.6318 2.1063

Frequencies (harmonic, cm-1): 26, 86, 107, 168, 178, 185, 197, 231, 256, 272, 289, 318, 345, 355, 367, 370, 398, 413, 477, 510, 511, 535, 553, 591, 621, 693, 748, 782, 793, 847, 885, 898, 921, 941, 954, 965, 973, 1004, 1016, 1043, 1054, 1089, 1102, 1124, 1147, 1152, 1157, 1161, 1179, 1200, 1230, 1256, 1276, 1286, 1300, 1325, 1330, 1345, 1349, 1352, 1358, 1368, 1375, 1389, 1400, 1401, 1410, 1456, 1460, 1463, 1491, 1494, 1496, 1498, 1511, 1517, 1522, 2978, 3026, 3029, 3038, 3040, 3047, 3057, 3063, 3069, 3076, 3087, 3092, 3099, 3116, 3116, 3168, 3192, 3488, 3817
Zero-point energy: 186.5 kcal/mol
Entropy at 298.15 K (vibrations below 60 cm^-1 counted as 60): 488.4 J/(mol K)
Rotational constants (GHz): 0.703, 0.568, 0.396

## CS(=O)(=O)[C@]12CCCC[C@H]1C[C@@H](O)NC2, C10H19NO3S

34
CS(=O)(=O)[C@]12CCCC[C@H]1C[C@@H](O)NC2 C10H19NO3S
H -1.5284 1.0549 -3.2295
O 0.6231 2.7269 2.5814
S 0.9113 -1.8891 -0.2723
H -0.1573 -3.1766 1.4296
H 0.9888 2.4917 3.4383
H -1.3895 -1.2217 -2.2288
N 1.2743 0.5128 2.1370
C 1.2459 1.8749 1.6401
H -1.9259 -1.4603 0.2388
H 1.7429 0.5726 -0.5470
C -1.5149 -0.5388 -0.1790
H -0.7735 0.2922 2.0777
H 0.6731 0.2019 -2.6012
C 0.6671 0.7769 -0.5313
C 0.1105 -0.2412 1.7262
H -0.9117 -3.4019 -0.1864
O 0.9382 -2.0344 -1.7013
C 0.2210 0.9770 -1.9837
C -1.2895 0.9251 -2.1737
H -2.9148 -0.4536 -1.7973
O 2.1609 -1.8259 0.4422
H 0.1163 -1.2054 2.2324
C -1.8336 -0.4020 -1.6625
H -1.7726 1.7462 -1.6353
H 2.2863 2.1773 1.4872
H 0.8025 2.9086 -0.1982
H 2.1134 0.0318 1.8412
H -0.5874 2.1704 0.5748
H 0.6146 1.9361 -2.3260
C 0.0161 -3.2802 0.3630
H 0.6762 -4.1241 0.1743
C 0.4671 2.0197 0.3354
H -2.0222 0.2742 0.3485
C -0.0285 -0.4161 0.1852

Frequencies (harmonic, cm-1): 59, 77, 129, 144, 162, 186, 207, 234, 272, 282, 290, 332, 347, 354, 377, 387, 411, 450, 468, 509, 520, 541, 566, 597, 636, 666, 751, 790, 806, 835, 856, 884, 910, 928, 946, 965, 974, 1004, 1023, 1029, 1052, 1077, 1082, 1099, 1129, 1142, 1153, 1169, 1184, 1201, 1220, 1241, 1268, 1291, 1307, 1314, 1324, 1342, 1349, 1359, 1369, 1375, 1386, 1398, 1403, 1407, 1412, 1448, 1462, 1462, 1489, 1490, 1493, 1500, 1506, 1509, 1513, 3019, 3020, 3021, 3025, 3046, 3046, 3052, 3059, 3066, 3072, 3082, 3097, 3103, 3107, 3109, 3167, 3185, 3548, 3821
Zero-point energy: 186.5 kcal/mol
Entropy at 298.15 K (vibrations below 60 cm^-1 counted as 60): 487.1 J/(mol K)
Rotational constants (GHz): 0.760, 0.527, 0.395

## Cl[C@H]1CCCCC[C@H]2CCOC[C@@H]21, C11H19ClO

32
Cl[C@H]1CCCCC[C@H]2CCOC[C@@H]21 C11H19ClO
H -1.7124 0.3862 1.3839
C 0.5033 1.3916 1.9111
C -1.5404 -0.6898 1.4416
C 1.1722 0.9649 0.5983
H -1.4990 -0.4905 -2.5015
C -0.1941 -0.7920 -0.8137
C -0.5960 -1.0758 -2.2696
H 1.4108 2.0877 -1.8380
H 1.8357 0.1121 0.7737
O 0.3985 -0.7771 -3.2169
H -2.3235 -0.8961 -0.5251
H -0.5785 -1.6963 3.1011
H -0.2628 1.1609 -3.4196
H 1.8303 1.7843 0.3028
C 0.6610 0.6101 -3.1954
H -0.4361 1.9013 1.6867
H 1.1316 2.1462 2.3867
C 1.2131 1.0137 -1.8489
H 0.4390 -1.4930 1.7091
H 2.1728 0.5071 -1.7133
H -0.8349 -2.1297 -2.3846
H -0.5540 1.3402 -0.6654
C 0.2794 0.2693 2.9244
C -1.4255 -1.1911 0.0185
H -0.3684 0.6385 3.7231
H 0.6340 -1.4594 -0.5611
Cl -1.5134 -3.0020 0.0562
H 1.2334 0.0160 3.3921
H 1.3790 0.8078 -3.9889
H -2.4456 -1.1171 1.8715
C -0.3188 -0.9912 2.3127
C 0.3094 0.6629 -0.6518

Frequencies (harmonic, cm-1): 62, 87, 131, 170, 200, 218, 249, 255, 274, 319, 380, 395, 413, 444, 463, 480, 529, 583, 630, 684, 745, 780, 824, 854, 890, 928, 936, 938, 956, 991, 1008, 1040, 1052, 1068, 1072, 1118, 1127, 1135, 1144, 1163, 1185, 1195, 1215, 1228, 1237, 1261, 1273, 1291, 1301, 1307, 1324, 1332, 1349, 1358, 1376, 1384, 1386, 1391, 1398, 1401, 1412, 1420, 1431, 1475, 1486, 1490, 1496, 1500, 1514, 1514, 1519, 2950, 2974, 2994, 3017, 3025, 3026, 3035, 3045, 3054, 3054, 3059, 3067, 3070, 3076, 3078, 3091, 3103, 3105, 3127
Zero-point energy: 181.7 kcal/mol
Entropy at 298.15 K (vibrations below 60 cm^-1 counted as 60): 449.4 J/(mol K)
Rotational constants (GHz): 0.831, 0.630, 0.386